Geometry (calculated, isolated molecules, Å, at the energy minimum):

**N/N=C/Cc1ccccc1, C8H10N2**

Rotational constants (GHz): 3.459, 0.664, 0.597

20
N/N=C/Cc1ccccc1
N 0.669 -2.230 -3.205
N 1.086 -1.134 -2.465
C 0.173 -0.404 -1.960
C 0.520 0.829 -1.189
C 0.078 0.726 0.251
C -0.891 1.579 0.774
C -1.298 1.466 2.100
C -0.739 0.493 2.919
C 0.230 -0.365 2.405
C 0.632 -0.250 1.081
H -0.220 -2.604 -2.892
H 1.383 -2.938 -3.162
H -0.885 -0.669 -2.055
H 0.041 1.696 -1.649
H 1.599 0.970 -1.251
H -1.327 2.340 0.139
H -2.051 2.136 2.490
H -1.052 0.404 3.949
H 0.670 -1.123 3.038
H 1.382 -0.921 0.681

**CS(=O)(=O)c1cccc(S(=O)(=O)NCO)c1, C8H11NO5S2**

Rotational constants (GHz): 0.788, 0.252, 0.221

27
CS(=O)(=O)c1cccc(S(=O)(=O)NCO)c1
C -3.771 0.874 0.787
S -2.600 1.631 -0.296
O -2.757 3.051 -0.192
O -2.684 0.971 -1.564
C -1.040 1.213 0.425
C -0.430 2.104 1.299
C 0.801 1.775 1.860
C 1.412 0.570 1.542
C 0.785 -0.303 0.655
S 1.579 -1.822 0.240
O 2.330 -2.259 1.370
O 0.578 -2.650 -0.365
N 2.668 -1.379 -0.897
C 2.257 -1.465 -2.292
O 2.177 -2.770 -2.784
C -0.444 0.001 0.088
H -3.664 1.299 1.781
H -3.608 -0.200 0.793
H -4.750 1.109 0.374
H -0.913 3.045 1.518
H 1.283 2.460 2.542
H 2.363 0.295 1.976
H 3.575 -1.773 -0.684
H 1.307 -0.935 -2.382
H 3.007 -0.950 -2.885
H 1.462 -3.207 -2.309
H -0.923 -0.682 -0.599